Bonds broken and formed (calculated, gas phase, 298.15 K, bond dissociation enthalpies in kcal/mol, ±0.5 kcal/mol)

O=[N+]([O-])CC(F)Br + Br -> FC(Br)CBr + O=[NH+][O-]
Broken: C-N in O=[N+]([O-])CC(F)Br 56.3, Br-H in Br 87.2
Formed: C-Br in FC(Br)CBr 67.9, N-H in O=[NH+][O-] 70.4
ΔH = 143.5 - 138.3 = 5.2 kcal/mol

CCCN(C)C + ClCl -> CCCl + CN(C)CCl
Broken: C-C in CCCN(C)C 80.2, Cl-Cl in ClCl 57.8
Formed: C-Cl in CCCl 84.7, C-Cl in CN(C)CCl 81.9
ΔH = 138.0 - 166.6 = -28.6 kcal/mol

OCN1CCN(S)CC1 + C -> CN1CCN(S)CC1 + CO
Broken: N-C in OCN1CCN(S)CC1 82.9, C-H in C 104.7
Formed: N-C in CN1CCN(S)CC1 79.1, C-H in CO 96.0
ΔH = 187.6 - 175.1 = 12.5 kcal/mol

CSCOCC1CC1 + C -> CC1CC1 + COCSC
Broken: C-C in CSCOCC1CC1 96.3, C-H in C 104.7
Formed: C-C in CC1CC1 98.5, C-H in COCSC 96.9
ΔH = 201.0 - 195.4 = 5.6 kcal/mol

BrCSCC1CC1 + ClCl -> ClCSCBr + ClC1CC1
Broken: C-C in BrCSCC1CC1 93.7, Cl-Cl in ClCl 57.8
Formed: C-Cl in ClCSCBr 77.1, C-Cl in ClC1CC1 91.7
ΔH = 151.5 - 168.8 = -17.3 kcal/mol